**Calculated reaction enthalpies from bond strengths (gas phase, 298.15 K, bond dissociation enthalpies in kcal/mol, ±0.5 kcal/mol)**

CN(C)c1cccnc1CO + ClCl -> CN(C)c1cccnc1Cl + OCCl; broken C-C in CN(C)c1cccnc1CO 93.6, Cl-Cl in ClCl 57.8; formed C-Cl in CN(C)c1cccnc1Cl 88.3, C-Cl in OCCl 83.2; ΔH 151.4 - 171.5 = -20.1 kcal/mol

CN(C)c1cccnc1S + [H][H] -> CNc1cccnc1S + C; broken N-C in CN(C)c1cccnc1S 66.7, H-H in [H][H] 104.1; formed N-H in CNc1cccnc1S 86.7, C-H in C 104.7; ΔH 170.8 - 191.4 = -20.6 kcal/mol